**Geometry (computed, gas phase, Å, at the energy minimum)**

NC[C@]1(N)NCO[C@H]1B(O)O, C4H12BN3O3

23
NC[C@]1(N)NCO[C@H]1B(O)O
N 0.0344 0.8185 2.2765
H 1.5407 1.7938 1.1020
H 0.2240 0.6065 -3.2623
C 0.5217 1.3999 1.0262
C 0.4457 0.0622 -2.3465
H -1.5687 0.7125 -0.3883
H -0.1364 2.2229 0.7443
N 1.3533 -0.7623 0.3371
C -0.8952 -0.1533 -0.4463
H 1.1542 -0.7385 -2.5604
H 0.5352 1.8543 -1.4352
H -1.6027 -2.4137 -1.2068
H 0.6776 0.0852 2.5536
H 2.3211 -0.5323 0.1471
O -1.7842 -1.2699 1.6994
H 0.0282 1.5148 3.0090
B -1.5193 -1.3710 0.3823
O -0.7532 -0.5388 -1.8281
C 0.5080 0.3475 -0.0704
H 1.1348 -1.6027 -0.1828
N 0.9746 0.9457 -1.3334
O -1.8103 -2.5242 -0.2742
H -1.3834 -0.4570 2.0570

Rotational constants (GHz): 1.315, 1.189, 0.741

NC#CCS[C@H]1CC[C@@H]1[N+](=O)[O-], C7H10N2O2S

22
NC#CCS[C@H]1CC[C@@H]1[N+](=O)[O-]
O -2.0614 -0.9078 0.9778
H 2.0729 2.7371 0.8871
S 2.1520 0.7204 -0.3177
H 1.3119 -1.1275 -3.0671
C -0.5239 1.4219 2.2614
N -1.5226 -0.4628 -0.0298
H -1.1417 0.7786 4.0338
H -0.1405 -3.0292 -1.3161
H 0.8256 2.7172 -0.3517
H 2.0350 -1.8106 -1.5952
C 1.1651 -1.3004 -2.0058
H -2.1709 0.4600 2.7626
C 1.2848 2.1298 0.4434
O -2.0301 0.3387 -0.7950
H 0.2054 0.6454 -1.7255
H -0.9657 -1.7476 -2.2414
H 0.2437 -1.3866 0.5531
C -0.1520 -1.9707 -1.5547
C -0.1747 -0.9929 -0.3661
C 0.7836 -0.0741 -1.1473
N -1.4966 1.1061 3.1495
C 0.3002 1.7550 1.4447

Rotational constants (GHz): 1.003, 0.778, 0.499

CS[C@H](C=O)[C@@H]1[C@H](C=O)N1C=O, C7H9NO3S

21
CS[C@H](C=O)[C@@H]1[C@H](C=O)N1C=O
H 0.8003 1.4908 2.1410
S -1.1963 0.1236 2.0335
C 0.3660 0.6925 2.7364
C -1.8285 1.1639 -1.4934
N 0.1791 -0.3041 -1.7670
C 1.3633 -0.3518 -2.5147
O 1.3563 -2.0953 0.9870
H 0.2306 1.8664 -1.6303
H -1.5101 -1.1261 0.0827
O -2.3536 2.2462 -1.5490
H 0.1222 1.0795 3.7225
H -2.4169 0.2310 -1.5336
C 0.1590 -1.9776 1.0883
C -0.3536 0.9912 -1.3752
H -0.4528 -2.7207 1.6238
C 0.2309 0.0483 -0.3617
C -0.6007 -0.7780 0.5740
H 1.0732 -0.1274 2.8434
O 1.6326 0.4143 -3.4003
H 1.2025 0.3347 0.0227
H 1.9964 -1.2017 -2.2301

Rotational constants (GHz): 0.993, 0.626, 0.439

CS[C@H](C=O)[C@@H]1[C@@H](C=O)N1C=O, C7H9NO3S

21
CS[C@H](C=O)[C@@H]1[C@@H](C=O)N1C=O
C 1.0378 0.4513 -1.3226
C -1.9971 -0.1657 0.9656
N -0.1081 -0.3029 -1.7922
H -2.7649 0.4754 1.4276
C -0.7464 0.5568 0.5270
H -2.1422 -0.1584 -2.1637
H 2.3444 -1.2380 -1.8132
C 0.1363 -0.2709 -0.3631
S 0.0719 1.0990 2.0577
O -1.1006 1.3039 -3.1053
H 0.4587 -1.2187 0.0486
H -0.3133 -1.1760 2.7985
H 1.3684 -0.9384 2.2501
H 0.8351 -0.2729 3.7997
H -1.0247 1.4932 0.0362
C -1.1912 0.3463 -2.3818
C 2.3649 -0.1489 -1.6291
O -2.1305 -1.3630 0.8872
C 0.5316 -0.4909 2.7789
H 0.9823 1.5328 -1.3500
O 3.3876 0.4861 -1.6562

Rotational constants (GHz): 0.963, 0.627, 0.454